## Reaction enthalpies from bond strengths, calculated (isolated molecules, 298.15 K, bond dissociation enthalpies in kcal/mol, ±0.6 kcal/mol)

CC(=O)c1c[nH]c(Cc2ccccc2)n1 + hydrogen chloride (Cl) → CC(=O)c1c[nH]c(CCl)n1 + benzene (c1ccccc1): ΔH 11.1 kcal/mol
  broken: C-C in CC(=O)c1c[nH]c(Cc2ccccc2)n1 92.0, Cl-H in hydrogen chloride (Cl) 103.0
  formed: C-Cl in CC(=O)c1c[nH]c(CCl)n1 71.3, C-H in benzene (c1ccccc1) 112.6

CC(=O)c1nc(Br)c[nH]1 + chloromethane (CCl) → methane (C) + O=C(CCl)c1nc(Br)c[nH]1: ΔH 0.7 kcal/mol
  broken: H-C in CC(=O)c1nc(Br)c[nH]1 95.7, C-Cl in chloromethane (CCl) 83.6
  formed: H-C in methane (C) 104.7, C-Cl in O=C(CCl)c1nc(Br)c[nH]1 73.9

CC(=O)c1nc(C(C)C)c[nH]1 + hydrogen peroxide (OO) → methanol (CO) + CC(=O)c1nc(C(C)O)c[nH]1: ΔH -48.2 kcal/mol
  broken: C-C in CC(=O)c1nc(C(C)C)c[nH]1 78.5, O-O in hydrogen peroxide (OO) 50.1
  formed: C-O in methanol (CO) 91.8, C-O in CC(=O)c1nc(C(C)O)c[nH]1 85.0